Calculated conformers of CCCC(=O)O/N=C\[N+](=O)[O-] (isolated molecules, atoms numbered as in the SMILES, hydrogens last, from a machine-learned potential, ±0.004 eV)

conformer: shape | energy above the lowest (eV)
- 1: C1-C2-C3-C4 -70°; C2-C3-C4-O5 -17°; C3-C4-O6-N7 176°; C4-O6-N7-C8 178°; N7-C8-N9-O10 -90° | 0.000
- 2: C1-C2-C3-C4 -69°; C2-C3-C4-O5 -21°; C3-C4-O6-N7 177°; C4-O6-N7-C8 178°; N7-C8-N9-O10 108° | 0.001
- 3: C1-C2-C3-C4 -180°; C2-C3-C4-O5 3°; C3-C4-O6-N7 -179°; C4-O6-N7-C8 -178°; N7-C8-N9-O10 75° | 0.005
- 4: C1-C2-C3-C4 -58°; C2-C3-C4-O5 117°; C3-C4-O6-N7 178°; C4-O6-N7-C8 -177°; N7-C8-N9-O10 -111° | 0.015